## Geometry and vibrations (calculated, isolated molecules, Å, at the energy minimum)

### NNc1cc([C@@H](CO)[C@H]2CSC[C@@H]2NO)c[nH]1, C10H18N4O2S

Harmonic vibrations (cm^-1): 26, 34, 56, 66, 93, 97, 108, 125, 155, 189, 200, 231, 248, 270, 291, 301, 362, 368, 377, 416, 431, 452, 491, 509, 516, 570, 619, 653, 687, 723, 735, 763, 766, 776, 797, 830, 841, 899, 920, 939, 959, 982, 993, 1021, 1032, 1062, 1071, 1095, 1109, 1116, 1118, 1131, 1153, 1173, 1181, 1208, 1221, 1245, 1256, 1276, 1291, 1303, 1319, 1323, 1333, 1342, 1359, 1389, 1400, 1403, 1423, 1463, 1487, 1494, 1498, 1500, 1509, 1533, 1589, 1641, 1691, 2976, 2991, 3029, 3038, 3060, 3066, 3095, 3132, 3140, 3247, 3265, 3438, 3453, 3550, 3565, 3603, 3685, 3827
Zero-point energy: 185.5 kcal/mol
Entropy at 298.15 K (vibrations below 60 cm^-1 counted as 60): 567.0 J/(mol K)
Rotational constants (GHz): 0.630, 0.232, 0.200

35
NNc1cc([C@@H](CO)[C@H]2CSC[C@@H]2NO)c[nH]1
C -1.6819 0.0487 -1.1836
H -0.3107 -2.2053 0.3247
H 1.1213 -2.1921 2.0605
S 2.8947 2.2146 -0.0455
H -2.8603 -0.9697 -3.3149
C 1.1505 1.7276 0.1402
C -0.2601 -0.1506 1.0062
H -0.2887 0.3327 1.9883
C 3.5188 0.5710 0.3808
O 0.1925 -2.1826 2.3401
H 0.5850 2.0343 -0.7350
H 1.1278 -0.2703 -0.6447
C 2.3776 -0.1585 1.0860
H 0.7318 2.2340 1.0097
H 3.7948 0.0271 -0.5248
N -3.1981 1.5098 -0.4760
O 3.8787 -1.8555 1.6783
H -2.4653 1.7998 1.5215
N -3.1174 -0.0869 -3.7487
C 1.0856 0.2094 0.3422
H -2.2932 0.2782 -4.2063
N 2.5869 -1.6059 1.1014
C -2.3289 1.2996 0.5793
H -3.9201 2.2042 -0.5053
H 2.3080 0.1706 2.1250
H 4.3983 0.6595 1.0110
H -1.1364 -0.6352 -1.8107
C -2.8028 0.7576 -1.5429
H -1.5740 -1.7683 1.4696
C -1.3831 0.3999 0.1765
N -3.4984 0.8463 -2.7549
H 2.6955 -1.9123 0.1376
H -4.4968 0.7788 -2.6254
H 3.6838 -2.4657 2.3933
C -0.5155 -1.6448 1.2466

### NNc1cc([C@@H](CO)[C@H]2CSC[C@H]2NO)c[nH]1, C10H18N4O2S

Harmonic vibrations (cm^-1): 28, 40, 55, 68, 79, 98, 102, 143, 163, 170, 188, 232, 248, 279, 298, 315, 323, 334, 361, 428, 452, 465, 511, 539, 568, 613, 630, 663, 686, 695, 731, 736, 756, 762, 790, 796, 863, 873, 916, 933, 958, 974, 981, 987, 1003, 1023, 1060, 1077, 1096, 1102, 1114, 1120, 1130, 1153, 1181, 1198, 1221, 1238, 1256, 1275, 1283, 1292, 1315, 1320, 1330, 1347, 1357, 1379, 1395, 1410, 1419, 1429, 1438, 1487, 1503, 1516, 1522, 1545, 1579, 1630, 1683, 3017, 3040, 3047, 3058, 3068, 3092, 3114, 3130, 3139, 3239, 3262, 3444, 3462, 3530, 3593, 3680, 3774, 3840
Zero-point energy: 185.5 kcal/mol
Entropy at 298.15 K (vibrations below 60 cm^-1 counted as 60): 567.9 J/(mol K)
Rotational constants (GHz): 0.816, 0.206, 0.184

35
NNc1cc([C@@H](CO)[C@H]2CSC[C@H]2NO)c[nH]1
N -3.3267 -2.4068 3.6432
N 2.2742 0.2992 -2.5007
O 3.0790 0.8923 -3.5399
H 2.1802 -1.0904 0.0879
H -1.8162 0.1610 -2.0611
C 1.9766 1.3517 -1.5333
N -3.4085 -2.3331 2.2232
C -2.4101 -1.5133 1.6802
C 1.1575 0.7720 -0.3776
C -1.7582 -1.5667 0.4712
H -3.3963 -3.2393 1.7761
O -1.3895 2.0165 -1.2391
C -0.0907 -0.0112 -0.7911
H -2.3006 -0.1824 3.2744
H 2.5787 0.6835 -4.3308
C -1.1041 0.2963 1.5619
H 4.0170 2.0999 -1.6133
C -0.9219 -0.4083 0.3951
H -0.3934 1.0106 -2.6751
C 2.1198 -0.0695 0.4674
H 1.8094 -0.1148 1.5071
H 2.9268 -0.3427 -2.0551
H -1.8440 1.8149 -0.4144
H 2.9908 2.8892 -0.3987
S 3.7644 0.7161 0.3457
H -2.6997 -3.1488 3.9353
H 1.4177 2.1267 -2.0569
C -0.9591 0.7780 -1.7755
H -1.8660 -2.3330 -0.2783
C 3.2234 1.9444 -0.8871
H -4.2515 -2.6101 3.9920
H 0.8479 1.6360 0.2156
H 0.2262 -0.9178 -1.3140
H -0.6335 1.1900 1.9318
N -2.0199 -0.3897 2.3339

### C[C@@H](N)c1nn[nH]n1, C3H7N5

Harmonic vibrations (cm^-1): 14, 154, 205, 247, 273, 346, 439, 503, 585, 693, 734, 787, 905, 930, 1021, 1032, 1055, 1086, 1139, 1168, 1184, 1257, 1261, 1311, 1382, 1406, 1418, 1480, 1502, 1507, 1536, 1670, 3041, 3073, 3122, 3144, 3496, 3579, 3664
Zero-point energy: 76.3 kcal/mol
Entropy at 298.15 K (vibrations below 60 cm^-1 counted as 60): 357.2 J/(mol K)
Rotational constants (GHz): 4.675, 1.525, 1.325

15
C[C@@H](N)c1nn[nH]n1
C -1.7311 -0.2045 -0.6500
H -1.9956 0.8446 -0.7670
N 1.5858 0.0648 -0.3186
C -0.7387 -0.3867 0.4910
H -1.2005 -0.0353 1.4143
N 0.5112 1.7988 0.5695
H -2.6285 -0.7846 -0.4491
C 0.4646 0.4803 0.2565
H 3.2269 1.2372 -0.7000
H 0.2079 -1.9382 1.4185
N 1.6853 2.2305 0.1869
N 2.2919 1.1851 -0.3346
H 0.0452 -2.1368 -0.1801
H -1.2916 -0.5547 -1.5849
N -0.4327 -1.8006 0.6475

### CC(=O)c1cnc(C(=O)O)nc1, C7H6N2O3

Harmonic vibrations (cm^-1): 47, 69, 84, 145, 168, 233, 250, 296, 403, 424, 426, 492, 535, 600, 619, 654, 694, 722, 730, 836, 848, 972, 972, 1013, 1051, 1052, 1112, 1166, 1223, 1279, 1293, 1322, 1393, 1404, 1415, 1476, 1478, 1487, 1602, 1632, 1757, 1857, 3046, 3117, 3172, 3185, 3206, 3654
Zero-point energy: 80.9 kcal/mol
Entropy at 298.15 K (vibrations below 60 cm^-1 counted as 60): 425.9 J/(mol K)
Rotational constants (GHz): 2.907, 0.491, 0.421

18
CC(=O)c1cnc(C(=O)O)nc1
H 1.6480 -2.5644 2.2156
H -0.8264 2.8029 -1.5981
C -0.3626 -0.1807 1.2633
N 1.2048 -0.8166 -0.8846
C 0.2834 0.1418 -0.9895
H -2.0160 1.6148 -2.1171
C -0.5445 0.5087 0.0669
N 0.5515 -1.1378 1.3861
H -2.5439 3.0485 -1.2063
C -1.7574 2.3100 -1.3181
C 1.2870 -1.4050 0.3006
C 2.3195 -2.5054 0.4725
O -2.2712 1.8224 0.9553
O 3.0476 -2.8662 -0.4026
H -0.9717 0.0546 2.1252
O 2.3294 -3.0291 1.7029
H 0.2134 0.6257 -1.9552
C -1.5907 1.5760 -0.0170

### COC/N=C/C=C/CC(=O)O, C7H11NO3

Harmonic vibrations (cm^-1): 30, 39, 50, 105, 115, 135, 157, 213, 255, 275, 358, 368, 409, 466, 521, 545, 637, 661, 691, 811, 897, 946, 957, 985, 1006, 1011, 1088, 1116, 1153, 1156, 1186, 1188, 1219, 1230, 1282, 1313, 1324, 1333, 1370, 1406, 1426, 1458, 1477, 1498, 1503, 1519, 1684, 1717, 1820, 3011, 3023, 3035, 3069, 3072, 3095, 3110, 3145, 3168, 3174, 3770
Zero-point energy: 112.6 kcal/mol
Entropy at 298.15 K (vibrations below 60 cm^-1 counted as 60): 463.0 J/(mol K)
Rotational constants (GHz): 2.924, 0.335, 0.310

22
COC/N=C/C=C/CC(=O)O
O -3.1474 1.3540 -0.4562
N -2.1128 -0.6371 0.4801
H 1.3389 0.1277 -1.2247
H -1.0046 0.5587 -0.7972
H -4.0084 -0.4552 -0.2843
H 2.5106 -2.2914 0.3087
C -3.3014 0.1615 0.2698
C 1.3123 -0.7484 -0.5875
H -3.7254 0.3727 1.2559
C -2.6974 2.4259 0.3509
C 0.1751 -1.0829 0.0306
C -1.0463 -0.3071 -0.1328
H 0.1192 -1.9436 0.6862
H -2.5807 3.2879 -0.2988
H 5.5433 -0.7254 0.4077
H 2.8319 -2.0242 -1.3894
H -1.7394 2.2033 0.8267
C 2.5844 -1.5163 -0.4524
C 3.7615 -0.6295 -0.1381
H -3.4302 2.6571 1.1279
O 4.8292 -1.3558 0.2499
O 3.7874 0.5682 -0.2331